# Reaction enthalpies from bond strengths (calculated, isolated molecules, 298.15 K, bond dissociation enthalpies in kcal/mol, ±0.5 kcal/mol)

C=Cc1cc(N)nc(C(C)C)c1 + ClCl (chlorine) -> CC(C)Cl + C=Cc1cc(N)nc(Cl)c1; broken C-C in C=Cc1cc(N)nc(C(C)C)c1 98.6, Cl-Cl in ClCl (chlorine) 57.8; formed C-Cl in CC(C)Cl 85.3, C-Cl in C=Cc1cc(N)nc(Cl)c1 93.7; ΔH 156.4 - 179.0 = -22.6 kcal/mol

NC1NC(=O)C1CCl + O (water) -> NC1NC(=O)C1CO + Cl (hydrogen chloride); broken C-Cl in NC1NC(=O)C1CCl 84.0, O-H in O (water) 118.6; formed C-O in NC1NC(=O)C1CO 96.0, Cl-H in Cl (hydrogen chloride) 103.0; ΔH 202.6 - 199.0 = 3.6 kcal/mol